Conformers, computed (isolated molecules, atoms numbered as in the SMILES, hydrogens last, from a machine-learned potential, ±0.1 kcal/mol)

CC(=O)[C@@H](O)/C=C\C(=O)[N+](=O)[O-]

{"conformer": "1", "shape": "C1-C2-C4-O5 178°; C2-C4-O5-H17 -1°; C2-C4-C6-C7 97°; C6-C7-C8-O9 -11°; C7-C8-N10-O11 -167°; hydrogen bond O5-H···O3 1.95 Å", "delta_e_kcal_per_mol": 0.00}
{"conformer": "2", "shape": "C1-C2-C4-O5 176°; C2-C4-O5-H17 1°; C2-C4-C6-C7 98°; C6-C7-C8-O9 -12°; C7-C8-N10-O11 -3°; hydrogen bond O5-H···O3 1.95 Å", "delta_e_kcal_per_mol": 0.05}
{"conformer": "3", "shape": "C1-C2-C4-O5 -168°; C2-C4-O5-H17 -14°; C2-C4-C6-C7 -105°; C6-C7-C8-O9 -125°; C7-C8-N10-O11 12°; hydrogen bond O5-H···O3 1.98 Å", "delta_e_kcal_per_mol": 2.37}
{"conformer": "4", "shape": "C1-C2-C4-O5 28°; C2-C4-O5-H17 -161°; C2-C4-C6-C7 173°; C6-C7-C8-O9 9°; C7-C8-N10-O11 -177°; hydrogen bond O5-H···O9 2.00 Å", "delta_e_kcal_per_mol": 2.66}
{"conformer": "5", "shape": "C1-C2-C4-O5 -179°; C2-C4-O5-H17 0°; C2-C4-C6-C7 -123°; C6-C7-C8-O9 115°; C7-C8-N10-O11 -11°; hydrogen bond O5-H···O3 1.96 Å", "delta_e_kcal_per_mol": 2.67}

CC(=O)[C@@H](O)/C=C/C(=O)c1ccc(F)cc1

{"conformer": "1", "shape": "C1-C2-C4-O5 -179°; C2-C4-O5-H21 -2°; C2-C4-C6-C7 -116°; C6-C7-C8-O9 -11°; C7-C8-C10-C11 169°; hydrogen bond O5-H···O3 1.97 Å", "delta_e_kcal_per_mol": 0.00}
{"conformer": "2", "shape": "C1-C2-C4-O5 -178°; C2-C4-O5-H21 -3°; C2-C4-C6-C7 -117°; C6-C7-C8-O9 -1°; C7-C8-C10-C11 0°; hydrogen bond O5-H···O3 1.97 Å", "delta_e_kcal_per_mol": 0.08}
{"conformer": "3", "shape": "C1-C2-C4-O5 -178°; C2-C4-O5-H21 -2°; C2-C4-C6-C7 114°; C6-C7-C8-O9 20°; C7-C8-C10-C11 14°; hydrogen bond O5-H···O3 1.97 Å", "delta_e_kcal_per_mol": 1.60}
{"conformer": "4", "shape": "C1-C2-C4-O5 178°; C2-C4-O5-H21 0°; C2-C4-C6-C7 108°; C6-C7-C8-O9 146°; C7-C8-C10-C11 -29°; hydrogen bond O5-H···O3 1.97 Å", "delta_e_kcal_per_mol": 1.70}
{"conformer": "5", "shape": "C1-C2-C4-O5 180°; C2-C4-O5-H21 0°; C2-C4-C6-C7 108°; C6-C7-C8-O9 1°; C7-C8-C10-C11 -4°; hydrogen bond O5-H···O3 1.97 Å", "delta_e_kcal_per_mol": 1.90}

CC(=O)[C@@H](O)/C=C\C(=O)c1ccc(F)cc1

{"conformer": "1", "shape": "C1-C2-C4-O5 -180°; C2-C4-O5-H21 -2°; C2-C4-C6-C7 104°; C6-C7-C8-O9 -26°; C7-C8-C10-C11 -16°; hydrogen bond O5-H···O3 1.94 Å", "delta_e_kcal_per_mol": 0.00}
{"conformer": "2", "shape": "C1-C2-C4-O5 177°; C2-C4-O5-H21 0°; C2-C4-C6-C7 103°; C6-C7-C8-O9 -25°; C7-C8-C10-C11 165°; hydrogen bond O5-H···O3 1.94 Å", "delta_e_kcal_per_mol": 0.01}
{"conformer": "3", "shape": "C1-C2-C4-O5 28°; C2-C4-O5-H21 -168°; C2-C4-C6-C7 167°; C6-C7-C8-O9 23°; C7-C8-C10-C11 17°; hydrogen bond O5-H···O9 1.91 Å", "delta_e_kcal_per_mol": 1.41}
{"conformer": "4", "shape": "C1-C2-C4-O5 22°; C2-C4-O5-H21 -167°; C2-C4-C6-C7 -176°; C6-C7-C8-O9 -1°; C7-C8-C10-C11 -21°; hydrogen bond O5-H···O9 1.84 Å", "delta_e_kcal_per_mol": 2.16}

CC(=O)[C@@H](O)/C=C/C(=O)c1ccc([N+](=O)[O-])cc1

{"conformer": "1", "shape": "C1-C2-C4-O5 -178°; C2-C4-O5-H23 -3°; C2-C4-C6-C7 -116°; C6-C7-C8-O9 -10°; C7-C8-C10-C11 164°; hydrogen bond O5-H···O3 1.96 Å", "delta_e_kcal_per_mol": 0.00}
{"conformer": "2", "shape": "C1-C2-C4-O5 -179°; C2-C4-O5-H23 -1°; C2-C4-C6-C7 115°; C6-C7-C8-O9 18°; C7-C8-C10-C11 -163°; hydrogen bond O5-H···O3 1.97 Å", "delta_e_kcal_per_mol": 1.78}
{"conformer": "3", "shape": "C1-C2-C4-O5 177°; C2-C4-O5-H23 0°; C2-C4-C6-C7 108°; C6-C7-C8-O9 150°; C7-C8-C10-C11 -33°; hydrogen bond O5-H···O3 1.97 Å", "delta_e_kcal_per_mol": 1.81}
{"conformer": "4", "shape": "C1-C2-C4-O5 175°; C2-C4-O5-H23 2°; C2-C4-C6-C7 107°; C6-C7-C8-O9 150°; C7-C8-C10-C11 149°; hydrogen bond O5-H···O3 1.97 Å", "delta_e_kcal_per_mol": 1.86}
{"conformer": "5", "shape": "C1-C2-C4-O5 177°; C2-C4-O5-H23 0°; C2-C4-C6-C7 107°; C6-C7-C8-O9 -156°; C7-C8-C10-C11 -146°; hydrogen bond O5-H···O3 1.97 Å", "delta_e_kcal_per_mol": 2.74}

CC(=O)/C=C/[C@@H](O)C(C)(C)C

{"conformer": "1", "shape": "C1-C2-C4-C5 1°; C4-C5-C6-O7 123°; C5-C6-O7-H18 -58°; C5-C6-C8-C9 179°", "delta_e_kcal_per_mol": 0.00}
{"conformer": "2", "shape": "C1-C2-C4-C5 -180°; C4-C5-C6-O7 -11°; C5-C6-O7-H18 -61°; C5-C6-C8-C9 56°", "delta_e_kcal_per_mol": 0.35}
{"conformer": "3", "shape": "C1-C2-C4-C5 179°; C4-C5-C6-O7 121°; C5-C6-O7-H18 -52°; C5-C6-C8-C9 62°", "delta_e_kcal_per_mol": 0.74}
{"conformer": "4", "shape": "C1-C2-C4-C5 -2°; C4-C5-C6-O7 -6°; C5-C6-O7-H18 -172°; C5-C6-C8-C9 -61°", "delta_e_kcal_per_mol": 0.91}
{"conformer": "5", "shape": "C1-C2-C4-C5 -176°; C4-C5-C6-O7 2°; C5-C6-O7-H18 63°; C5-C6-C8-C9 -63°", "delta_e_kcal_per_mol": 1.01}

CC(=O)/C=C\[C@@H](O)CC(=O)O

{"conformer": "1", "shape": "C1-C2-C4-C5 -168°; C4-C5-C6-O7 158°; C5-C6-O7-H18 -176°; C5-C6-C8-C9 -179°; C6-C8-C9-O10 9°; hydrogen bond O7-H···O10 2.09 Å", "delta_e_kcal_per_mol": 0.00}
{"conformer": "2", "shape": "C1-C2-C4-C5 -167°; C4-C5-C6-O7 153°; C5-C6-O7-H18 67°; C5-C6-C8-C9 -63°; C6-C8-C9-O10 -12°; hydrogen bond O7-H···O10 2.09 Å", "delta_e_kcal_per_mol": 0.67}
{"conformer": "3", "shape": "C1-C2-C4-C5 160°; C4-C5-C6-O7 68°; C5-C6-O7-H18 -70°; C5-C6-C8-C9 174°; C6-C8-C9-O10 -141°; hydrogen bond O7-H···O3 1.87 Å; hydrogen bond O11-H···O7 1.78 Å", "delta_e_kcal_per_mol": 1.33}
{"conformer": "4", "shape": "C1-C2-C4-C5 160°; C4-C5-C6-O7 70°; C5-C6-O7-H18 -70°; C5-C6-C8-C9 64°; C6-C8-C9-O10 0°; hydrogen bond O7-H···O3 1.94 Å", "delta_e_kcal_per_mol": 1.38}
{"conformer": "5", "shape": "C1-C2-C4-C5 161°; C4-C5-C6-O7 72°; C5-C6-O7-H18 -73°; C5-C6-C8-C9 171°; C6-C8-C9-O10 -44°; hydrogen bond O7-H···O3 1.98 Å", "delta_e_kcal_per_mol": 2.23}